Geometry (computed, gas phase, Å, at the energy minimum)

28
C8H18OSi
H -3.000 0.095 3.266
C -1.886 0.063 1.450
H -4.488 -0.590 0.686
H -5.160 -0.642 2.320
H -3.898 -1.776 1.844
H 0.891 1.286 -2.864
Si 2.036 -0.006 -1.104
H -1.391 -0.896 1.529
C 2.980 -1.617 -1.042
H 3.883 -1.561 -1.652
C -4.246 -0.749 1.736
H 3.964 1.548 -1.028
H 2.336 0.503 -3.510
C 3.067 1.391 -0.427
H -0.119 -1.041 -0.370
H -3.533 1.258 2.072
H 3.285 -1.861 -0.024
H 2.494 2.319 -0.424
C -3.174 0.235 2.197
H 2.378 -2.445 -1.419
H -1.854 1.997 0.600
C -1.370 1.034 0.693
C 1.483 0.370 -2.843
H 0.793 -0.454 1.019
C 0.510 -0.216 -0.014
O -0.230 1.003 -0.043
H 3.381 1.188 0.598
H 0.866 -0.436 -3.244

Structure: CC/C=C/OC[Si](C)(C)C

28
C8H18OSi
H -2.956 -1.827 2.949
O 0.578 0.602 0.174
C -0.387 0.695 1.226
H -2.025 -0.547 3.721
H -1.143 1.448 0.973
C 1.965 1.930 -1.201
H 1.719 0.628 -4.390
C 0.157 -2.221 1.911
H 2.456 2.888 -1.317
H 0.480 1.536 -3.517
H -0.237 -3.235 1.984
Si -1.176 -1.008 1.434
H 1.118 2.548 0.643
H 0.599 -1.963 2.875
H 2.010 2.304 -3.928
H -2.740 -0.794 -0.475
C -1.952 -1.493 -0.190
C 1.553 1.368 -3.608
H -3.240 -0.147 2.507
H 0.100 1.023 2.152
H -2.391 -2.490 -0.137
H 0.953 -2.218 1.166
H -1.202 -1.494 -0.981
H 1.664 -0.026 -1.964
C 1.227 1.768 -0.102
H 3.201 0.692 -2.406
C -2.467 -0.868 2.776
C 2.138 0.904 -2.276

Structure: CC/C=C\OC[Si](C)(C)C

26
C11H12O3
H 0.932 -0.661 -2.160
H -0.197 3.626 -3.877
C -0.125 -3.369 1.973
H -0.213 -4.054 2.805
H -1.570 -0.885 3.410
C -1.824 -1.862 3.004
C 0.239 -1.578 -0.333
C 0.961 0.794 -0.624
H 1.863 3.557 -0.078
H 0.571 -3.632 1.191
H -1.820 -2.597 3.805
C 0.325 -0.406 -1.289
H -2.831 -1.779 2.598
O 0.223 2.131 -2.520
C -0.854 -2.248 1.931
C 1.324 3.321 -0.977
C 0.274 3.417 -2.935
O 1.553 0.716 0.434
H -0.658 -0.124 -1.661
H 1.113 5.249 -2.115
H 1.216 -1.786 0.101
H -0.082 -2.478 -0.861
C -0.750 -1.302 0.784
C 0.934 4.192 -2.034
C 0.870 2.082 -1.318
O -1.472 -0.324 0.745

Structure: C=C(C)C(=O)CCC(=O)c1ccco1

46
C17H24N4S
C -5.164 0.418 -2.495
H 2.734 0.757 -0.161
H -0.919 -0.732 -4.660
C -2.313 0.014 -3.169
H 4.625 -1.079 3.268
H 2.592 0.427 4.969
C 0.947 -0.401 -0.377
H 3.454 -1.027 5.446
H -0.509 0.925 -4.152
H -5.380 -0.766 -4.258
C 0.490 0.304 -1.660
H 2.364 -2.303 3.633
N -6.835 1.232 -1.301
C -0.849 2.539 -1.062
H 4.333 0.763 1.637
H 0.263 -1.541 -2.695
C 1.897 0.436 0.468
H -2.018 -0.634 -1.023
H 1.444 -1.331 -0.666
H 4.888 0.470 4.049
H 1.146 -1.554 4.649
H -2.531 1.017 -2.796
C 1.367 -0.643 2.704
H -1.371 3.430 -0.816
H 1.381 0.586 -2.231
C 3.033 -0.500 4.588
H 0.870 0.285 3.012
H 3.112 1.500 2.661
C -0.333 -0.643 -2.537
C -0.236 1.538 -1.345
S -4.393 1.177 -1.184
C 3.544 0.540 2.359
H -2.084 -1.945 -2.223
C -4.604 -0.331 -3.635
N -3.390 -0.527 -3.961
H 0.063 -0.677 0.201
C 4.126 -0.158 3.584
C 2.454 -0.293 1.688
H 0.604 -1.274 2.247
H 1.389 1.347 0.797
H 2.911 -1.232 1.348
C -0.922 -0.029 -3.830
N -5.873 1.636 -0.557
C 1.942 -1.340 3.934
C -1.777 -0.916 -2.047
N -6.474 0.537 -2.398

Structure: C#C[C@@H](CCC1CCCCC1)[C@H]1C[C@H](/N=C\c2nnns2)C1

27
C11H11NO4
O -1.115 -2.831 2.076
H -1.788 -0.339 -1.568
C -1.507 -1.543 0.172
H 0.600 -3.837 2.673
C 1.116 -0.650 0.124
H -0.027 0.775 -2.742
H 0.153 -2.429 3.668
C 0.756 2.221 -1.353
C -0.549 2.619 -0.656
H 2.141 -0.306 0.111
H 1.659 0.546 -2.281
C -0.611 -1.977 1.149
N 1.169 3.855 -3.380
H 1.423 -1.860 1.861
C 0.232 -0.200 -0.850
C -1.086 -0.666 -0.812
H -2.524 -1.909 0.200
C 0.708 -1.532 1.122
H 1.418 2.685 0.379
H -0.820 -3.914 3.738
C 0.664 0.782 -1.901
C -0.233 -3.270 3.091
O -0.579 2.951 0.498
O 1.801 2.324 -0.432
C 0.986 3.152 -2.481
O -1.607 2.545 -1.461
H -2.380 2.807 -0.945

Structure: COc1ccc(C[C@@](O)(C#N)C(=O)O)cc1